Calculated reaction enthalpies from bond strengths (gas phase, 298.15 K, bond dissociation enthalpies in kJ/mol, ±2 kJ/mol)

N#Cc1ccc(C(N)=O)cc1 + OO (hydrogen peroxide) -> NO (hydroxylamine) + N#Cc1ccc(C(=O)O)cc1; broken N-C in N#Cc1ccc(C(N)=O)cc1 413.9, O-O in OO (hydrogen peroxide) 209.5; formed N-O in NO (hydroxylamine) 265.9, C-O in N#Cc1ccc(C(=O)O)cc1 461.1; ΔH 623.4 - 727.0 = -103.6 kJ/mol